Conformers of C=CCC[C@H](C=C)c1ccccc1 (calculated, gas phase, atoms numbered as in the SMILES, hydrogens last, ±0.4 kJ/mol)

conformer: shape | ΔE (kJ/mol)
1: C1-C2-C3-C4 -119°; C2-C3-C4-C5 63°; C3-C4-C5-C6 -174°; C4-C5-C6-C7 -128°; C4-C5-C8-C9 -129° | 0.00
2: C1-C2-C3-C4 117°; C2-C3-C4-C5 177°; C3-C4-C5-C6 -176°; C4-C5-C6-C7 -3°; C4-C5-C8-C9 68° | 2.19
3: C1-C2-C3-C4 -119°; C2-C3-C4-C5 -179°; C3-C4-C5-C6 -176°; C4-C5-C6-C7 -3°; C4-C5-C8-C9 69° | 2.22
4: C1-C2-C3-C4 121°; C2-C3-C4-C5 -66°; C3-C4-C5-C6 -66°; C4-C5-C6-C7 116°; C4-C5-C8-C9 -127° | 2.44
5: C1-C2-C3-C4 118°; C2-C3-C4-C5 177°; C3-C4-C5-C6 -173°; C4-C5-C6-C7 -127°; C4-C5-C8-C9 50° | 2.80